# Conformers of FC(F)[C@@H]1C[N@@]1OC(F)(F)F, computed (gas phase, atoms numbered as in the SMILES, hydrogens last, ±0.004 eV)

conformer: shape | relative energy (eV)
1: F1-C2-C4-C5 -100°; C5-N6-O7-C8 -137°; N6-O7-C8-F9 60° | 0.000
2: F1-C2-C4-C5 158°; C5-N6-O7-C8 -137°; N6-O7-C8-F9 179° | 0.004
3: F1-C2-C4-C5 27°; C5-N6-O7-C8 -139°; N6-O7-C8-F9 60° | 0.049